## Isomers (calculated, gas phase, 298.15 K, ±1 kJ/mol)

### C6H7BO4

isomer: relative enthalpy (kJ/mol)
C#CC(=O)/C=C/[C@@H](O)B(O)O: 0.0
C#CC(=O)/C=C\[C@@H](O)B(O)O: 5.8

### C15H19N3S

C(#C[C@@]12CCCCC[C@H]1CSCC2)c1cncnn1: 0.0
C(#C[C@@]12CCCCC[C@@H]1CSCC2)c1cncnn1: 0.5